## Enthalpies of isomers (computed, isolated molecules, 298.15 K)

### C10H18O2S2 (±1 kJ/mol)

| isomer | enthalpy above the lowest of these (kJ/mol) |
| --- | --- |
| CS(=O)(=O)[C@@H]1CCS[C@@H]2CCC[C@@H]2C1 | 0.0 |
| CS(=O)(=O)[C@@H]1CCS[C@H]2CCC[C@H]2C1 | 4.9 |
| CS(=O)(=O)[C@@H]1CCS[C@H]2CCC[C@@H]2C1 | 8.1 |
| CS(=O)(=O)[C@@H]1CCS[C@@H]2CCC[C@H]2C1 | 11.7 |

### C13H19N4OPS (±4 kJ/mol)

| isomer | enthalpy above the lowest of these (kJ/mol) |
| --- | --- |
| CC(=O)c1nc(CSc2c[nH]cc2C)c([P@@](C)CN)[nH]1 | 0.0 |
| CC(=O)NCC(C)(C)C[P@@](C)c1cnnc2ncsc12 | 40.7 |

### C10H17NO2 (±1 kJ/mol)

| isomer | enthalpy above the lowest of these (kJ/mol) |
| --- | --- |
| CC(=O)OCN(C)/C=C/C1CCC1 | 0.0 |
| CC(=O)OCN(C)/C=C\C1CCC1 | 18.7 |

### C9H13OPS (±2 kJ/mol)

| isomer | enthalpy above the lowest of these (kJ/mol) |
| --- | --- |
| CSc1cccc(P(C)(C)=O)c1 | 0.0 |
| CP(C)CC(=O)Cc1cccs1 | 154.6 |
| CP(C)[C@@H](C=O)Cc1cccs1 | 180.3 |
| C[S@@](=O)[P@H]CCc1ccccc1 | 212.8 |

### C11H13F (±0.9 kJ/mol)

| isomer | enthalpy above the lowest of these (kJ/mol) |
| --- | --- |
| CC/C=C/c1cccc(CF)c1 | 0.0 |
| CC/C=C\c1cccc(CF)c1 | 8.0 |

### C6H13NO2 (±1.7 kJ/mol)

| isomer | enthalpy above the lowest of these (kJ/mol) |
| --- | --- |
| CC(C)[C@@H](O)CC(N)=O | 0.0 |
| CC[C@@H](N)CCC(=O)O | 9.4 |
| CCC[C@@H](N)OC(C)=O | 16.8 |
| CC(=O)CC[C@@H](N)CO | 82.5 |
| CC(=O)C[C@@H](N)CCO | 85.9 |
| CO[C@@H](N)CCC(C)=O | 106.2 |
| COCCC(=O)N(C)C | 122.1 |
| COC[C@@H](N)CC(C)=O | 127.8 |
| COCC[C@@H](N)C(C)=O | 131.5 |
| CN(C)CC(=O)CCO | 146.8 |
| N[C@@H](CCO)C[C@H]1CO1 | 205.4 |
| N[C@@H](CCCO)[C@@H]1CO1 | 208.2 |

### C8H15ClN3O3P (±1.1 kJ/mol)

| isomer | enthalpy above the lowest of these (kJ/mol) |
| --- | --- |
| C[P@@](CO)N[C@@]1(C#N)CC[C@H](O)O[C@@H](Cl)N1 | 0.0 |
| C[P@@](CO)N[C@@]1(C#N)CC[C@@H](O)O[C@H](Cl)N1 | 0.4 |
| C[P@@](CO)N[C@]1(C#N)CC[C@@H](O)O[C@@H](Cl)N1 | 9.9 |
| C[P@@](CO)N[C@@]1(C#N)CC[C@@H](O)O[C@@H](Cl)N1 | 12.5 |

### C9H10F2O2 (±2 kJ/mol)

| isomer | enthalpy above the lowest of these (kJ/mol) |
| --- | --- |
| OC(O)(Cc1ccccc1)C(F)F | 0.0 |
| OC(O)(CCF)c1ccc(F)cc1 | 24.3 |
| COc1cccc(C(F)F)c1CO | 90.5 |